# Enthalpies of isomers, computed (isolated molecules, 298.15 K)

## C11H17N (±0.02 eV)

isomer: enthalpy above the lowest of these (eV)
CC[C@@H](CN)c1ccc(C)cc1: 0.000
Cc1ccc(C[C@@H](C)CN)cc1: 0.005
CC(C)(C)CCc1ccncc1: 0.022
Cc1ccc(CCN(C)C)cc1: 0.543

## C3H4OS (±0.007 eV)

O=C/C=C\S: 0.000
O=C/C=C/S: 0.028

## C14H19N5OS (±0.013 eV)

N[C@@H]1CCCc2nnc(/C=N/[C@H]3C[C@H]4SCC[C@H]4O3)nc21: 0.000
N[C@@H]1CCCc2nnc(/C=N/[C@H]3C[C@@H]4SCC[C@@H]4O3)nc21: 0.002
N[C@@H]1CCCc2nnc(/C=N\[C@@H]3C[C@@H]4SCC[C@@H]4O3)nc21: 0.189
N[C@@H]1CCCc2nnc(/C=N/[C@@H]3C[C@H]4SCC[C@@H]4O3)nc21: 0.463